**Bond dissociation enthalpies of CC(N)(O)C#N (computed, gas phase, 298.15 K, machine-learned potential, ±0.018 eV)**

bond: radicals formed; bond dissociation enthalpy (eV)
- C-N: C[C](O)C#N + [NH2]; 3.360
- C-C: [CH3] + N#C[C](N)O; 3.378
- C-O: C[C](N)C#N + [OH]; 3.552
- N-H: CC([NH])(O)C#N + [H]; 4.488
- C-H: [CH2]C(N)(O)C#N + [H]; 4.513
- O-H: CC(N)([O])C#N + [H]; 4.631
- C-C: C[C](N)O + [C]#N; 4.813